Reaction enthalpies from bond strengths, computed (isolated molecules, 298.15 K, bond dissociation enthalpies in kcal/mol, machine-learned potential, ±0.5 kcal/mol):

FC(F)(F)C1COO1 + CCl -> C + FC(F)(F)C1(Cl)COO1: ΔH -3.9 kcal/mol
  broken: H-C in FC(F)(F)C1COO1 97.4, C-Cl in CCl 83.6
  formed: H-C in C 104.7, C-Cl in FC(F)(F)C1(Cl)COO1 80.2